# Calculated deprotonation enthalpies (gas phase, 298.15 K, ±0.5 kcal/mol)

## CC(=O)C(=O)C(=O)C1CO1

ion formed: atom | deprotonation enthalpy (kcal/mol)
[CH2-]C(=O)C(=O)C(=O)C1CO1: C | 343.7
CC(=O)C(=O)C(=O)[C-]1CO1: C | 354.0

## CC(=O)C(=O)C(=O)Cc1ccccc1

CC(=O)C(=O)C(=O)[CH-]c1ccccc1: C | 331.0
[CH2-]C(=O)C(=O)C(=O)Cc1ccccc1: C | 343.0

## CC(=O)C(=O)C(=O)F

[CH2-]C(=O)C(=O)C(=O)F: C | 339.0

## CC(=O)C(=O)C(=O)S(C)=O

[CH2-]C(=O)C(=O)C(=O)S(C)=O: C | 338.5
[CH2-]S(=O)C(=O)C(=O)C(C)=O: C | 353.9

## CC(=O)C(=O)C(C)(C)C

[CH2-]C(=O)C(=O)C(C)(C)C: C | 354.4